**Conformers (computed, isolated molecules, atoms numbered as in the SMILES, hydrogens last, machine-learned potential, ±0.1 kcal/mol)**

N/N=C/c1cccs1

| conformer | shape | energy above the lowest (kcal/mol) |
| --- | --- | --- |
| 1 | H9-N1-N2-C3 30°; N2-C3-C4-C5 180° | 0.00 |
| 2 | H9-N1-N2-C3 154°; N2-C3-C4-C5 -2° | 1.39 |

14
N/N=C/c1cccs1 conformer 1, 0.00 kcal/mol
N 1.8620 -2.4480 1.3434
N 1.2579 -1.6645 0.3847
C 0.5143 -0.7115 0.8032
C -0.1044 0.2167 -0.1198
C -0.9202 1.2726 0.2025
C -1.3577 1.9964 -0.9373
C -0.8647 1.4724 -2.0984
S 0.1294 0.1047 -1.8210
H 1.3282 -2.5255 2.2024
H 2.0538 -3.3569 0.9552
H 0.3227 -0.5525 1.8672
H -1.1881 1.5155 1.2200
H -2.0008 2.8614 -0.8981
H -1.0322 1.8193 -3.1039

14
N/N=C/c1cccs1 conformer 2, 1.39 kcal/mol
N -0.9548 -2.8417 -1.3625
N -0.3060 -1.8780 -0.6205
C -0.6800 -0.6682 -0.8026
C -0.1183 0.4101 -0.0079
C 0.8015 0.3494 1.0096
C 1.0963 1.6233 1.5541
C 0.3990 2.6315 0.9456
S -0.6175 2.0331 -0.2906
H -0.3445 -3.6338 -1.4807
H -1.2930 -2.5073 -2.2587
H -1.4373 -0.4121 -1.5479
H 1.2335 -0.5816 1.3411
H 1.7918 1.7892 2.3618
H 0.4292 3.6860 1.1592

N/N=C\c1cccs1

| conformer | shape | energy above the lowest (kcal/mol) |
| --- | --- | --- |
| 1 | H9-N1-N2-C3 165°; N2-C3-C4-C5 -171° | 0.00 |
| 2 | H9-N1-N2-C3 35°; N2-C3-C4-C5 25° | 0.08 |

14
N/N=C\c1cccs1 conformer 1, 0.00 kcal/mol
N -2.1988 -0.4024 1.5984
N -1.0044 -0.3649 2.2894
C 0.0698 -0.1426 1.6219
C 0.2769 0.0739 0.1984
C 1.5225 0.1200 -0.3883
C 1.4822 0.3940 -1.7749
C 0.2039 0.5580 -2.2322
S -0.9471 0.3885 -0.9823
H -2.8906 -0.8244 2.1965
H -2.1505 -0.9048 0.7174
H 0.9727 -0.1079 2.2196
H 2.4301 -0.0366 0.1753
H 2.3544 0.4696 -2.4046
H -0.1210 0.7797 -3.2345

14
N/N=C\c1cccs1 conformer 2, 0.08 kcal/mol
N -2.4282 -0.3749 -0.6179
N -2.3782 0.6543 0.2943
C -1.2281 1.0216 0.7343
C 0.0843 0.4686 0.4183
C 0.5474 -0.2224 -0.6810
C 1.9311 -0.5245 -0.5998
C 2.5016 -0.0674 0.5546
S 1.3665 0.7372 1.5431
H -1.7220 -1.0894 -0.4684
H -3.3539 -0.7707 -0.5929
H -1.2573 1.8397 1.4430
H -0.0662 -0.4525 -1.5370
H 2.4781 -1.0531 -1.3646
H 3.5248 -0.1665 0.8739

C=C(C)/C=N\O

| conformer | shape | energy above the lowest (kcal/mol) |
| --- | --- | --- |
| 1 | C1-C2-C4-N5 -179°; C4-N5-O6-H13 -180° | 0.00 |
| 2 | C1-C2-C4-N5 0°; C4-N5-O6-H13 180° | 1.05 |

13
C=C(C)/C=N\O conformer 1, 0.00 kcal/mol
C 0.1162 -1.7825 -0.6916
C 0.0746 -0.5300 -0.2108
C 1.3077 0.3246 -0.1595
C -1.2374 -0.0623 0.2526
N -1.6340 1.0513 0.7466
O -0.6158 2.0058 0.8659
H 1.0389 -2.2114 -1.0552
H -0.7710 -2.3995 -0.7291
H 1.1827 1.2273 -0.7527
H 2.1561 -0.2391 -0.5419
H 1.5208 0.6437 0.8579
H -2.0487 -0.7764 0.1727
H -1.0901 2.7484 1.2452

13
C=C(C)/C=N\O conformer 2, 1.05 kcal/mol
C -0.3597 0.6326 1.2276
C -0.3104 -0.1600 0.1458
C -1.3360 -1.2406 -0.0704
C 0.6954 -0.0913 -0.9208
N 1.7159 0.6630 -1.1123
O 1.9055 1.6048 -0.1021
H -1.1514 0.4867 1.9501
H 0.3587 1.4109 1.4083
H -0.8618 -2.2213 -0.1279
H -1.8732 -1.0859 -1.0071
H -2.0589 -1.2560 0.7412
H 0.5846 -0.8076 -1.7270
H 2.6913 2.0646 -0.4053

COC(=O)/C=N/O

| conformer | shape | energy above the lowest (kcal/mol) |
| --- | --- | --- |
| 1 | C1-O2-C3-O4 0°; O2-C3-C5-N6 -1°; C5-N6-O7-H12 -180° | 0.00 |
| 2 | C1-O2-C3-O4 0°; O2-C3-C5-N6 178°; C5-N6-O7-H12 179° | 0.59 |

12
COC(=O)/C=N/O conformer 1, 0.00 kcal/mol
C 0.8181 0.6995 2.0102
O 0.6364 0.3311 0.6373
C -0.5875 -0.1099 0.3532
O -1.4849 -0.2081 1.1541
C -0.7762 -0.4860 -1.0676
N 0.1785 -0.3533 -1.9020
O -0.2204 -0.7619 -3.1645
H 0.6342 -0.1542 2.6567
H 1.8481 1.0265 2.0864
H 0.1365 1.5026 2.2770
H -1.7508 -0.8686 -1.3470
H 0.5680 -0.6175 -3.6938

12
COC(=O)/C=N/O conformer 2, 0.59 kcal/mol
C -0.8036 -1.9252 1.2209
O -0.5546 -0.5379 0.9658
C 0.0578 -0.2969 -0.2056
O 0.3755 -1.1449 -0.9932
C 0.2684 1.1665 -0.3476
N 0.8788 1.5788 -1.3880
O 0.9973 2.9569 -1.3692
H -1.2836 -1.9604 2.1914
H 0.1318 -2.4779 1.2313
H -1.4525 -2.3375 0.4532
H -0.0887 1.8384 0.4243
H 1.4734 3.1401 -2.1831